Effects of one substituent, calculated (gas phase, 298.15 K, ±3 kJ/mol)

**Bond dissociation enthalpy**

{"substituent": "H", "molecule": "C#CCC(=O)Nc1ccccc1", "product": "C#CCC([NH])=O + [c]1ccccc1", "bond_dissociation_enthalpy_kj_per_mol": 472.4}
{"substituent": "bromo", "molecule": "C#CCC(=O)Nc1cccc(Br)c1", "product": "C#CCC([NH])=O + Brc1c[c]ccc1", "bond_dissociation_enthalpy_kj_per_mol": 472.5}
{"substituent": "chloro", "molecule": "C#CCC(=O)Nc1cccc(Cl)c1", "product": "C#CCC([NH])=O + Clc1c[c]ccc1", "bond_dissociation_enthalpy_kj_per_mol": 472.6}
{"substituent": "methyl", "molecule": "C#CCC(=O)Nc1cccc(C)c1", "product": "C#CCC([NH])=O + Cc1c[c]ccc1", "bond_dissociation_enthalpy_kj_per_mol": 472.9}
{"substituent": "cyclopropyl", "molecule": "C#CCC(=O)Nc1cccc(C2CC2)c1", "product": "C#CCC([NH])=O + [c]1cccc(C2CC2)c1", "bond_dissociation_enthalpy_kj_per_mol": 472.9}
{"substituent": "ethyl", "molecule": "C#CCC(=O)Nc1cccc(CC)c1", "product": "C#CCC([NH])=O + CCc1c[c]ccc1", "bond_dissociation_enthalpy_kj_per_mol": 473.2}
{"substituent": "ethynyl", "molecule": "C#CCC(=O)Nc1cccc(C#C)c1", "product": "C#CCC([NH])=O + C#Cc1c[c]ccc1", "bond_dissociation_enthalpy_kj_per_mol": 473.3}
{"substituent": "phenyl", "molecule": "C#CCC(=O)Nc1cccc(-c2ccccc2)c1", "product": "C#CCC([NH])=O + [c]1cccc(-c2ccccc2)c1", "bond_dissociation_enthalpy_kj_per_mol": 473.6}
{"substituent": "hydroxymethyl", "molecule": "C#CCC(=O)Nc1cccc(CO)c1", "product": "C#CCC([NH])=O + OCc1c[c]ccc1", "bond_dissociation_enthalpy_kj_per_mol": 473.6}
{"substituent": "fluoro", "molecule": "C#CCC(=O)Nc1cccc(F)c1", "product": "C#CCC([NH])=O + Fc1c[c]ccc1", "bond_dissociation_enthalpy_kj_per_mol": 473.7}
{"substituent": "isopropyl", "molecule": "C#CCC(=O)Nc1cccc(C(C)C)c1", "product": "C#CCC([NH])=O + CC(C)c1c[c]ccc1", "bond_dissociation_enthalpy_kj_per_mol": 473.7}
{"substituent": "vinyl", "molecule": "C#CCC(=O)Nc1cccc(C=C)c1", "product": "C#CCC([NH])=O + C=Cc1c[c]ccc1", "bond_dissociation_enthalpy_kj_per_mol": 473.8}
{"substituent": "tert-butyl", "molecule": "C#CCC(=O)Nc1cccc(C(C)(C)C)c1", "product": "C#CCC([NH])=O + CC(C)(C)c1c[c]ccc1", "bond_dissociation_enthalpy_kj_per_mol": 473.8}
{"substituent": "acetoxy", "molecule": "C#CCC(=O)Nc1cccc(OC(C)=O)c1", "product": "C#CCC([NH])=O + CC(=O)Oc1c[c]ccc1", "bond_dissociation_enthalpy_kj_per_mol": 473.9}
{"substituent": "mercapto", "molecule": "C#CCC(=O)Nc1cccc(S)c1", "product": "C#CCC([NH])=O + Sc1c[c]ccc1", "bond_dissociation_enthalpy_kj_per_mol": 474.1}
{"substituent": "aminomethyl", "molecule": "C#CCC(=O)Nc1cccc(CN)c1", "product": "C#CCC([NH])=O + NCc1c[c]ccc1", "bond_dissociation_enthalpy_kj_per_mol": 474.4}
{"substituent": "cyano", "molecule": "C#CCC(=O)Nc1cccc(C#N)c1", "product": "C#CCC([NH])=O + N#Cc1c[c]ccc1", "bond_dissociation_enthalpy_kj_per_mol": 474.8}
{"substituent": "trifluoromethyl", "molecule": "C#CCC(=O)Nc1cccc(C(F)(F)F)c1", "product": "C#CCC([NH])=O + FC(F)(F)c1c[c]ccc1", "bond_dissociation_enthalpy_kj_per_mol": 474.9}
{"substituent": "amino", "molecule": "C#CCC(=O)Nc1cccc(N)c1", "product": "C#CCC([NH])=O + Nc1c[c]ccc1", "bond_dissociation_enthalpy_kj_per_mol": 475.0}
{"substituent": "dimethylamino", "molecule": "C#CCC(=O)Nc1cccc(N(C)C)c1", "product": "C#CCC([NH])=O + CN(C)c1c[c]ccc1", "bond_dissociation_enthalpy_kj_per_mol": 475.2}
{"substituent": "methoxycarbonyl", "molecule": "C#CCC(=O)Nc1cccc(C(=O)OC)c1", "product": "C#CCC([NH])=O + COC(=O)c1c[c]ccc1", "bond_dissociation_enthalpy_kj_per_mol": 475.2}
{"substituent": "formyl", "molecule": "C#CCC(=O)Nc1cccc(C=O)c1", "product": "C#CCC([NH])=O + O=Cc1c[c]ccc1", "bond_dissociation_enthalpy_kj_per_mol": 475.2}
{"substituent": "carboxy", "molecule": "C#CCC(=O)Nc1cccc(C(=O)O)c1", "product": "C#CCC([NH])=O + O=C(O)c1c[c]ccc1", "bond_dissociation_enthalpy_kj_per_mol": 475.2}
{"substituent": "acetyl", "molecule": "C#CCC(=O)Nc1cccc(C(C)=O)c1", "product": "C#CCC([NH])=O + CC(=O)c1c[c]ccc1", "bond_dissociation_enthalpy_kj_per_mol": 475.4}
{"substituent": "methylthio", "molecule": "C#CCC(=O)Nc1cccc(SC)c1", "product": "C#CCC([NH])=O + CSc1c[c]ccc1", "bond_dissociation_enthalpy_kj_per_mol": 475.4}
{"substituent": "methoxy", "molecule": "C#CCC(=O)Nc1cccc(OC)c1", "product": "C#CCC([NH])=O + COc1c[c]ccc1", "bond_dissociation_enthalpy_kj_per_mol": 475.4}
{"substituent": "methylsulfonyl", "molecule": "C#CCC(=O)Nc1cccc(S(C)(=O)=O)c1", "product": "C#CCC([NH])=O + CS(=O)(=O)c1c[c]ccc1", "bond_dissociation_enthalpy_kj_per_mol": 475.7}
{"substituent": "nitro", "molecule": "C#CCC(=O)Nc1cccc([N+](=O)[O-])c1", "product": "C#CCC([NH])=O + O=[N+]([O-])c1c[c]ccc1", "bond_dissociation_enthalpy_kj_per_mol": 475.8}
{"substituent": "hydroxy", "molecule": "C#CCC(=O)Nc1cccc(O)c1", "product": "C#CCC([NH])=O + Oc1c[c]ccc1", "bond_dissociation_enthalpy_kj_per_mol": 476.3}
{"substituent": "acetamido", "molecule": "C#CCC(=O)Nc1cccc(NC(C)=O)c1", "product": "C#CCC([NH])=O + CC(=O)Nc1c[c]ccc1", "bond_dissociation_enthalpy_kj_per_mol": 476.8}
{"substituent": "carbamoyl", "molecule": "C#CCC(=O)Nc1cccc(C(N)=O)c1", "product": "C#CCC([NH])=O + NC(=O)c1c[c]ccc1", "bond_dissociation_enthalpy_kj_per_mol": 476.9}

{"substituent": "H", "molecule": "CC(=O)OC(C)CCCO", "product": "CC(=O)O[CH]CCCO + [CH3]", "bond_dissociation_enthalpy_kj_per_mol": 373.0}
{"substituent": "chloro", "molecule": "CC(CCCO)OC(=O)CCl", "product": "[CH3] + O=C(CCl)O[CH]CCCO", "bond_dissociation_enthalpy_kj_per_mol": 377.1}
{"substituent": "2-thienyl", "molecule": "CC(CCCO)OC(=O)Cc1cccs1", "product": "[CH3] + O=C(Cc1cccs1)O[CH]CCCO", "bond_dissociation_enthalpy_kj_per_mol": 377.7}
{"substituent": "trifluoromethoxy", "molecule": "CC(CCCO)OC(=O)COC(F)(F)F", "product": "[CH3] + O=C(COC(F)(F)F)O[CH]CCCO", "bond_dissociation_enthalpy_kj_per_mol": 377.8}
{"substituent": "bromo", "molecule": "CC(CCCO)OC(=O)CBr", "product": "[CH3] + O=C(CBr)O[CH]CCCO", "bond_dissociation_enthalpy_kj_per_mol": 380.5}
{"substituent": "methoxymethyl", "molecule": "COCCC(=O)OC(C)CCCO", "product": "COCCC(=O)O[CH]CCCO + [CH3]", "bond_dissociation_enthalpy_kj_per_mol": 385.2}

**Loss of water**

{"substituent": "vinyl", "molecule": "C=CC(O)CS(C)(=O)=O", "product": "C=CC=CS(C)(=O)=O + O", "reaction_enthalpy_kj_per_mol": 38.8}
{"substituent": "trimethylsilyl", "molecule": "C[Si](C)(C)C(O)CS(C)(=O)=O", "product": "C[Si](C)(C)C=CS(C)(=O)=O + O", "reaction_enthalpy_kj_per_mol": 39.8}
{"substituent": "4-fluorophenyl", "molecule": "CS(=O)(=O)CC(O)c1ccc(F)cc1", "product": "CS(=O)(=O)C=Cc1ccc(F)cc1 + O", "reaction_enthalpy_kj_per_mol": 45.5}
{"substituent": "cyano", "molecule": "CS(=O)(=O)CC(O)C#N", "product": "CS(=O)(=O)C=CC#N + O", "reaction_enthalpy_kj_per_mol": 51.9}
{"substituent": "H", "molecule": "CS(=O)(=O)CCO", "product": "C=CS(C)(=O)=O + O", "reaction_enthalpy_kj_per_mol": 54.9}
{"substituent": "trifluoromethyl", "molecule": "CS(=O)(=O)CC(O)C(F)(F)F", "product": "CS(=O)(=O)C=CC(F)(F)F + O", "reaction_enthalpy_kj_per_mol": 66.8}
{"substituent": "bromo", "molecule": "CS(=O)(=O)CC(O)Br", "product": "CS(=O)(=O)C=CBr + O", "reaction_enthalpy_kj_per_mol": 75.2}
{"substituent": "trifluoromethoxy", "molecule": "CS(=O)(=O)CC(O)OC(F)(F)F", "product": "CS(=O)(=O)C=COC(F)(F)F + O", "reaction_enthalpy_kj_per_mol": 86.2}